## Molecules in contact (computed, gas phase, best geometry found, against the relaxed molecules far apart, ±0.4 kJ/mol)

{"pair": "CC with C1CO1", "energy_gained_on_contact_kj_per_mol": 7.6, "closest_contact": "H···H 2.48 Å"}
{"pair": "C[C@@H](Cl)N=O with CBr", "energy_gained_on_contact_kj_per_mol": 14.1, "closest_contact": "O···H 2.48 Å"}
{"pair": "c1ccncc1 with CCl", "energy_gained_on_contact_kj_per_mol": 15.3, "closest_contact": "N···H 2.42 Å"}
{"pair": "CC/C=C(/C)O with C1CO1", "energy_gained_on_contact_kj_per_mol": 32.3, "closest_contact": "H···O 1.89 Å"}
{"pair": "NC(=O)[C@@H]1CO1 with CNC(C)=O", "energy_gained_on_contact_kj_per_mol": 40.8, "closest_contact": "H···O 1.88 Å"}
{"pair": "CC(N)=O with NC(N)=O", "energy_gained_on_contact_kj_per_mol": 49.4, "closest_contact": "O···H 1.99 Å"}

15
CC and C1CO1, energy gained on contact 7.6 kJ/mol
C 1.7251 0.4366 -0.4032
C 1.1956 1.2743 0.7530
H 1.0672 -0.4014 -0.6325
H 1.8231 1.0355 -1.3078
H 2.7085 0.0305 -0.1708
H 1.8632 2.1050 0.9774
H 1.0971 0.6805 1.6614
H 0.2159 1.6943 0.5262
C -1.8930 -0.5388 -0.7410
C -1.4978 -1.3524 0.4050
O -1.1381 -1.7368 -0.9227
H -2.9131 -0.5841 -1.0978
H -1.3520 0.3745 -0.9515
H -0.6720 -1.0263 1.0236
H -2.2296 -1.9914 0.8807

14
C[C@@H](Cl)N=O and CBr, energy gained on contact 14.1 kJ/mol
C -1.4253 -1.1773 -1.1161
C 0.0355 -0.8538 -1.2957
Cl 0.8024 -1.9158 -2.4902
N 0.1390 0.5227 -1.8808
O 0.7225 1.2874 -1.1554
H -1.9536 -1.0525 -2.0584
H -1.5340 -2.2042 -0.7775
H -1.8507 -0.5112 -0.3664
H 0.6100 -0.8977 -0.3743
C 1.0152 1.5089 2.2877
Br -0.2243 0.0258 2.4355
H 0.5143 2.3879 2.6713
H 1.2627 1.6179 1.2398
H 1.8861 1.2621 2.8806

16
c1ccncc1 and CCl, energy gained on contact 15.3 kJ/mol
C 2.1757 -0.9377 1.3065
C 1.0151 -1.3291 1.9602
C -0.2091 -0.9759 1.4066
N -0.3367 -0.2749 0.2763
C 0.7890 0.0938 -0.3436
C 2.0601 -0.2132 0.1284
H 3.1471 -1.1892 1.7077
H 1.0516 -1.8938 2.8800
H -1.1325 -1.2650 1.8919
H 0.6617 0.6629 -1.2555
H 2.9329 0.1138 -0.4169
C -2.5401 1.3902 -1.8080
Cl -1.2817 1.9605 -2.9382
H -3.0092 2.2614 -1.3660
H -3.2630 0.8183 -2.3778
H -2.0607 0.7778 -1.0517